# Reaction enthalpies from bond strengths (computed, isolated molecules, 298.15 K, bond dissociation enthalpies in kJ/mol, ±2 kJ/mol)

SCC=NCC1CC1 + C -> CSCC=NCC1CC1 + [H][H]
Broken: S-H in SCC=NCC1CC1 367.1, C-H in C 438.0
Formed: S-C in CSCC=NCC1CC1 315.7, H-H in [H][H] 435.4
ΔH = 805.1 - 751.1 = 54.0 kJ/mol

SCC=NCCl + OO -> OC=NCCl + OCS
Broken: C-C in SCC=NCCl 358.2, O-O in OO 209.5
Formed: C-O in OC=NCCl 455.7, C-O in OCS 372.7
ΔH = 567.7 - 828.4 = -260.7 kJ/mol